# Calculated reaction thermochemistry (gas phase, 298.15 K, machine-learned potential, ±2 kJ/mol)

reaction	type	heat of reaction (kJ/mol)	Gibbs energy of reaction (kJ/mol)
C[N+]([O-])=CCF + chlorine, ClCl = C[N+]([O-])=CC(F)Cl + hydrogen chloride, Cl	chlorination of a saturated carbon	-120.1	-117.5
C[N+]([O-])=CCF + methane, C = CC=[N+](C)[O-] + fluoromethane, CF	exchange of groups with methane	11.8	7.0
C[N+]([O-])=CCF + chlorine, ClCl = [O-][N+](=CCF)CCl + hydrogen chloride, Cl	chlorination of a saturated carbon	-104.9	-103.1
C[N+]([O-])=CCF + methane, C = C=[N+](C)[O-] + CCF	exchange of groups with methane	20.5	14.0
C[N+]([O-])=CCN + methane, C = CC=[N+](C)[O-] + methylamine, CN	exchange of groups with methane	13.6	6.0
C[N+]([O-])=CCN + chlorine, ClCl = C[N+]([O-])=CC(N)Cl + hydrogen chloride, Cl	chlorination of a saturated carbon	-142.3	-137.6
C[N+]([O-])=CCN + methane, C = C=[N+](C)[O-] + ethylamine, CCN	exchange of groups with methane	30.4	24.0
C[N+]([O-])=CCN + chlorine, ClCl = NCC=[N+]([O-])CCl + hydrogen chloride, Cl	chlorination of a saturated carbon	-106.1	-102.1